Geometry and vibrations (computed, gas phase, Å, at the energy minimum)

O=C(O[C@H](c1ncn[nH]1)S(=O)(=O)C/C=N\O)c1nnon1, C7H7N7O6S

28
O=C(O[C@H](c1ncn[nH]1)S(=O)(=O)C/C=N\O)c1nnon1 C7H7N7O6S
O 0.05 -1.43 1.81
C -0.20 -0.29 1.55
O 0.28 0.41 0.50
C 1.17 -0.30 -0.36
C 2.35 0.54 -0.68
N 3.54 0.39 -0.13
C 4.25 1.41 -0.68
N 3.57 2.17 -1.53
N 2.35 1.60 -1.51
S 0.26 -0.70 -1.89
O 1.05 -1.65 -2.60
O -0.11 0.55 -2.49
C -1.22 -1.50 -1.32
C -2.24 -0.55 -0.78
N -3.04 -0.80 0.18
O -2.87 -2.09 0.67
C -1.14 0.55 2.33
N -1.44 1.87 2.05
N -2.29 2.24 2.89
O -2.56 1.14 3.74
N -1.81 0.10 3.35
H 1.49 -1.23 0.09
H 5.28 1.59 -0.46
H 1.60 1.93 -2.10
H -1.58 -2.00 -2.22
H -0.94 -2.27 -0.60
H -2.32 0.44 -1.22
H -3.48 -2.12 1.41

Vibrational wavenumbers, cm⁻¹: 27, 30, 39, 47, 54, 68, 80, 96, 113, 163, 170, 195, 226, 245, 250, 257, 298, 320, 342, 375, 402, 451, 483, 516, 551, 569, 610, 647, 652, 660, 686, 712, 736, 757, 791, 799, 843, 854, 898, 908, 934, 947, 968, 979, 1011, 1040, 1061, 1076, 1091, 1134, 1166, 1188, 1197, 1209, 1250, 1255, 1303, 1312, 1326, 1334, 1336, 1388, 1403, 1434, 1436, 1473, 1502, 1571, 1585, 1700, 1829, 3054, 3130, 3133, 3206, 3281, 3626, 3833
Zero-point energy: 476.2 kJ/mol
Entropy at 298.15 K (vibrations below 60 cm^-1 counted as 60): 597.6 J/(mol K)
Rotational constants (GHz): 0.452, 0.229, 0.179

[SiH3]CCS, C2H8SSi

12
[SiH3]CCS C2H8SSi
Si -1.56 0.36 -0.78
C 0.18 -0.28 -0.48
C 0.79 0.26 0.81
S 2.49 -0.30 1.12
H -2.44 -0.06 0.34
H -1.56 1.83 -0.84
H -2.11 -0.18 -2.04
H 0.16 -1.37 -0.46
H 0.81 -0.00 -1.33
H 0.17 -0.00 1.67
H 0.86 1.34 0.78
H 2.21 -1.60 1.21

Vibrational wavenumbers, cm⁻¹: 88, 138, 165, 214, 288, 521, 594, 705, 728, 776, 847, 946, 964, 969, 980, 1049, 1158, 1203, 1312, 1319, 1458, 1482, 2246, 2247, 2256, 2703, 3035, 3058, 3083, 3111
Zero-point energy: 237.1 kJ/mol
Entropy at 298.15 K (vibrations below 60 cm^-1 counted as 60): 339.5 J/(mol K)
Rotational constants (GHz): 21.052, 1.453, 1.415